Calculated conformers (gas phase, atoms numbered as in the SMILES, hydrogens last, machine-learned potential, ±0.4 kJ/mol)

O=C(C[C@@H](CC1CCCCC1)c1nccnn1)[C@H]1CCCNCC1

| conformer | shape | ΔE (kJ/mol) |
| --- | --- | --- |
| 1 | O1-C2-C3-C4 8°; C2-C3-C4-C5 71°; C3-C4-C5-C6 -158°; C4-C5-C6-C7 -63°; C3-C4-C12-N13 102°; C5 on C6 equatorial | 0.0 |
| 2 | O1-C2-C3-C4 102°; C2-C3-C4-C5 -176°; C3-C4-C5-C6 -160°; C4-C5-C6-C7 -61°; C3-C4-C12-N13 -74°; C5 on C6 equatorial | 1.9 |
| 3 | O1-C2-C3-C4 18°; C2-C3-C4-C5 65°; C3-C4-C5-C6 49°; C4-C5-C6-C7 -177°; C3-C4-C12-N13 -1°; C5 on C6 equatorial | 4.6 |
| 4 | O1-C2-C3-C4 -10°; C2-C3-C4-C5 -178°; C3-C4-C5-C6 -58°; C4-C5-C6-C7 -54°; C3-C4-C12-N13 -29°; C5 on C6 axial | 5.7 |
| 5 | O1-C2-C3-C4 26°; C2-C3-C4-C5 67°; C3-C4-C5-C6 -178°; C4-C5-C6-C7 -179°; C3-C4-C12-N13 -59°; C5 on C6 axial | 7.3 |

O=C(C[C@@H](C[C@@H]1CN1)c1ccccc1)[C@@H]1CCCCCCN1

| conformer | shape | ΔE (kJ/mol) |
| --- | --- | --- |
| 1 | O1-C2-C3-C4 35°; C2-C3-C4-C5 77°; C3-C4-C5-C6 -56°; C4-C5-C6-C7 154°; C3-C4-C9-C10 -59° | 0.0 |
| 2 | O1-C2-C3-C4 18°; C2-C3-C4-C5 70°; C3-C4-C5-C6 -172°; C4-C5-C6-C7 -92°; C3-C4-C9-C10 123° | 13.5 |
| 3 | O1-C2-C3-C4 22°; C2-C3-C4-C5 71°; C3-C4-C5-C6 -171°; C4-C5-C6-C7 -92°; C3-C4-C9-C10 130° | 14.6 |
| 4 | O1-C2-C3-C4 23°; C2-C3-C4-C5 82°; C3-C4-C5-C6 -55°; C4-C5-C6-C7 158°; C3-C4-C9-C10 127° | 15.6 |
| 5 | O1-C2-C3-C4 131°; C2-C3-C4-C5 -180°; C3-C4-C5-C6 63°; C4-C5-C6-C7 -96°; C3-C4-C9-C10 -28° | 19.7 |

O=C(C[C@@H](C[C@@H]1CN1)c1ccccc1)[C@H]1CCCCCCN1

| conformer | shape | ΔE (kJ/mol) |
| --- | --- | --- |
| 1 | O1-C2-C3-C4 54°; C2-C3-C4-C5 -66°; C3-C4-C5-C6 -56°; C4-C5-C6-C7 155°; C3-C4-C9-C10 -86°; hydrogen bond N8-H···O1 2.22 Å; hydrogen bond N22-H···O1 2.09 Å | 0.0 |
| 2 | O1-C2-C3-C4 -37°; C2-C3-C4-C5 170°; C3-C4-C5-C6 -176°; C4-C5-C6-C7 146°; C3-C4-C9-C10 118° | 1.5 |
| 3 | O1-C2-C3-C4 131°; C2-C3-C4-C5 -172°; C3-C4-C5-C6 -173°; C4-C5-C6-C7 -89°; C3-C4-C9-C10 134° | 3.2 |
| 4 | O1-C2-C3-C4 -94°; C2-C3-C4-C5 61°; C3-C4-C5-C6 56°; C4-C5-C6-C7 147°; C3-C4-C9-C10 145° | 11.8 |
| 5 | O1-C2-C3-C4 12°; C2-C3-C4-C5 65°; C3-C4-C5-C6 53°; C4-C5-C6-C7 -100°; C3-C4-C9-C10 -28° | 12.0 |

O=C(C[C@@H](Cc1nnsn1)n1nccn1)c1ccccc1

| conformer | shape | ΔE (kJ/mol) |
| --- | --- | --- |
| 1 | O1-C2-C3-C4 10°; C2-C3-C4-C5 85°; C3-C4-C5-C6 -59°; C4-C5-C6-N7 84°; C3-C4-N11-N12 137° | 0.0 |
| 2 | O1-C2-C3-C4 -11°; C2-C3-C4-C5 170°; C3-C4-C5-C6 64°; C4-C5-C6-N7 -82°; C3-C4-N11-N12 157° | 0.1 |
| 3 | O1-C2-C3-C4 2°; C2-C3-C4-C5 72°; C3-C4-C5-C6 177°; C4-C5-C6-N7 -100°; C3-C4-N11-N12 140° | 0.6 |
| 4 | O1-C2-C3-C4 2°; C2-C3-C4-C5 72°; C3-C4-C5-C6 177°; C4-C5-C6-N7 75°; C3-C4-N11-N12 136° | 1.1 |
| 5 | O1-C2-C3-C4 -13°; C2-C3-C4-C5 171°; C3-C4-C5-C6 66°; C4-C5-C6-N7 95°; C3-C4-N11-N12 157° | 2.1 |